**Computed heats of reaction (isolated molecules, 298.15 K, machine-learned potential, ±2 kJ/mol)**

| reaction | ΔH (kJ/mol) |
| --- | --- |
| NCc1cc(O)on1 + chlorine (ClCl) = NCc1noc(O)c1Cl + hydrogen chloride (Cl) | -102 |
| NCc1cc(O)on1 + methane (C) = methylamine (CN) + Cc1cc(O)on1 | 13 |
| Nc1cc(Br)no1 + hydrogen chloride (Cl) = Nc1cc(Cl)no1 + hydrogen bromide (Br) | 4 |
| Nc1cc(Br)no1 + chlorine (ClCl) = Nc1onc(Br)c1Cl + hydrogen chloride (Cl) | -104 |
| Nc1cc(C2CC2)no1 + hydrogen ([H][H]) = CCCc1cc(N)on1 | -150 |
| Nc1cc(C2CC2)no1 + nitric acid (O[N+](=O)[O-]) = Nc1onc(C2CC2)c1[N+](=O)[O-] + water (O) | -136 |
| Nc1cc(C2CC2)on1 + chlorine (ClCl) = Nc1noc(C2CC2)c1Cl + hydrogen chloride (Cl) | -110 |
| Nc1cc(C2CC2)on1 + nitric acid (O[N+](=O)[O-]) = Nc1noc(C2CC2)c1[N+](=O)[O-] + water (O) | -128 |
| Nc1cc(C=O)no1 + hydrogen cyanide (C#N) = N#CC(O)c1cc(N)on1 | -45 |
| Nc1cc(CO)no1 = Nc1cc(C=O)no1 + hydrogen ([H][H]) | 72 |
| Nc1cc(Cl)on1 + chlorine (ClCl) = Nc1noc(Cl)c1Cl + hydrogen chloride (Cl) | -105 |
| Nc1cc(Cl)on1 + nitric acid (O[N+](=O)[O-]) = Nc1noc(Cl)c1[N+](=O)[O-] + water (O) | -105 |
| Nc1cc(F)no1 + nitric acid (O[N+](=O)[O-]) = Nc1onc(F)c1[N+](=O)[O-] + water (O) | -114 |
| Nc1cc(F)no1 + chlorine (ClCl) = Nc1onc(F)c1Cl + hydrogen chloride (Cl) | -99 |